Tautomeric equilibria, calculated (isolated molecules, 298.15 K, ±2 kJ/mol):

tautomer A: tautomer B, ΔH (A to B) (kJ/mol), ΔG (A to B) (kJ/mol), B at equilibrium (%)
- NCC1C=C(O)N(S)C1: NCC1CC(=O)N(S)C1, -86.7, -90.6, >99
- NCC1C=C(O)N(c2ccccc2)C1: NCC1CC(=O)N(c2ccccc2)C1, -119.3, -118.9, >99
- NCC1C=C(O)NC1: NCC1CNC(=O)C1, -111.5, -111.1, >99
- NCC1CN=C(O)C1: NCC1CNC(=O)C1, -48.4, -49.1, >99
- NCN1CC(=C(O)O)CC1=O: NCN1CC(C(=O)O)CC1=O, -99.9, -95.9, >99
- NCN1CC(=C(O)O)C=C1O: NCN1CC(C(=O)O)CC1=O, -193.1, -194.2, >99
- NCN1CC(C(=O)O)C=C1O: NCN1CC(C(=O)O)CC1=O, -99.0, -102.5, >99
- NCN1CC(C(F)(F)F)C=C1O: NCN1CC(C(F)(F)F)CC1=O, -98.0, -102.3, >99
- NCN1CC(C(N)=O)C=C1O: NCN1CC(C(N)=O)CC1=O, -98.2, -99.9, >99
- NCN1CC(=C(N)O)CC1=O: NCN1CC(C(N)=O)CC1=O, -96.8, -92.5, >99
- N=C(O)C1CC(=O)N(CN)C1: NCN1CC(C(N)=O)CC1=O, -51.9, -52.4, >99
- N=C(O)C1C=C(O)N(CN)C1: NCN1CC(C(N)=O)CC1=O, -147.4, -149.9, >99